# Conformers, computed (gas phase, atoms numbered as in the SMILES, hydrogens last, ±0.4 kJ/mol)

## CC(=O)NC(F)(F)[C@@H]1CCc2cc(CN)c(O)cc21

conformer: shape | relative energy (kJ/mol)
1: C1-C2-N4-C5 179°; C2-N4-C5-F6 175°; N4-C5-C8-C9 170°; C12-C13-C14-N15 134°; C13-C14-N15-H32 176°; hydrogen bond O17-H···N15 1.86 Å | 0.00
2: C1-C2-N4-C5 -169°; C2-N4-C5-F6 73°; N4-C5-C8-C9 -50°; C12-C13-C14-N15 134°; C13-C14-N15-H32 -66°; hydrogen bond O17-H···N15 1.87 Å | 5.07
3: C1-C2-N4-C5 173°; C2-N4-C5-F6 180°; N4-C5-C8-C9 -178°; C12-C13-C14-N15 -135°; C13-C14-N15-H32 66°; hydrogen bond O17-H···N15 1.86 Å | 5.85
4: C1-C2-N4-C5 28°; C2-N4-C5-F6 -167°; N4-C5-C8-C9 49°; C12-C13-C14-N15 -135°; C13-C14-N15-H32 67°; hydrogen bond O17-H···N15 1.85 Å | 7.21
5: C1-C2-N4-C5 176°; C2-N4-C5-F6 165°; N4-C5-C8-C9 72°; C12-C13-C14-N15 134°; C13-C14-N15-H32 -66°; hydrogen bond O17-H···N15 1.86 Å | 9.39

## ClC(Cl)CCc1ccco1

1: Cl1-C2-C4-C5 -62°; C2-C4-C5-C6 -58°; C4-C5-C6-C7 114° | 0.00
2: Cl1-C2-C4-C5 62°; C2-C4-C5-C6 174°; C4-C5-C6-C7 115° | 4.56
3: Cl1-C2-C4-C5 61°; C2-C4-C5-C6 179°; C4-C5-C6-C7 115° | 4.68
4: Cl1-C2-C4-C5 73°; C2-C4-C5-C6 -64°; C4-C5-C6-C7 120° | 9.75
5: Cl1-C2-C4-C5 68°; C2-C4-C5-C6 -77°; C4-C5-C6-C7 130° | 12.21